Reaction thermochemistry, computed (gas phase, 298.15 K, ±0.5 to 1.3 kcal/mol)

reaction	type	heat of reaction (kcal/mol)
O=c1cc(C(F)(F)F)oc2ccccc12 + chlorine (ClCl) -> O=c1cc(C(F)(F)F)oc2ccc(Cl)cc12 + hydrogen chloride (Cl)	chlorination of the aromatic ring	-27.9
O=c1cc(C(F)(F)F)oc2ccccc12 + chlorine (ClCl) -> O=c1c(Cl)c(C(F)(F)F)oc2ccccc12 + hydrogen chloride (Cl)	chlorination of the aromatic ring	-21.5
O=c1cc(C(F)(F)F)oc2ccccc12 + methane (C) -> Cc1cc(=O)c2ccccc2o1 + fluoroform (FC(F)F)	exchange of groups with methane	-2.7
O=c1cc(C(F)(F)F)oc2ccccc12 + nitric acid (O[N+](=O)[O-]) -> O=c1cc(C(F)(F)F)oc2cc([N+](=O)[O-])ccc12 + water (O)	nitration of the aromatic ring with nitric acid	-27.3
O=c1cc(C(F)(F)F)oc2ccccc12 + nitric acid (O[N+](=O)[O-]) -> O=c1cc(C(F)(F)F)oc2ccc([N+](=O)[O-])cc12 + water (O)	nitration of the aromatic ring with nitric acid	-27.9
COOC(=O)Cc1ccc(C(F)(F)F)cc1 + methane (C) -> COOC(C)=O + Cc1ccc(C(F)(F)F)cc1	exchange of groups with methane	1.1
COOC(=O)Cc1ccc(C(F)(F)F)cc1 + chlorine (ClCl) -> COOC(=O)Cc1ccc(C(F)(F)F)cc1Cl + hydrogen chloride (Cl)	chlorination of the aromatic ring	-29.0
COOC(=O)Cc1ccc(C(F)(F)F)cc1 + nitric acid (O[N+](=O)[O-]) -> COOC(=O)Cc1ccc(C(F)(F)F)c([N+](=O)[O-])c1 + water (O)	nitration of the aromatic ring with nitric acid	-21.6
COOC(=O)Cc1ccc(C(F)(F)F)cc1 + nitric acid (O[N+](=O)[O-]) -> COOC(=O)Cc1ccc(C(F)(F)F)cc1[N+](=O)[O-] + water (O)	nitration of the aromatic ring with nitric acid	-27.5
COOC(=O)Cc1ccc(C(F)(F)F)cc1 + hydrogen ([H][H]) -> methanol (CO) + O=C(O)Cc1ccc(C(F)(F)F)cc1	reduction of the peroxide with hydrogen	-73.1
COOC(=O)Cc1ccc(C(F)(F)F)cc1 + chlorine (ClCl) -> O=C(Cc1ccc(C(F)(F)F)cc1)OOCCl + hydrogen chloride (Cl)	chlorination of a saturated carbon	-29.7
COOC(=O)Cc1ccc(C(F)(F)F)cc1 + chlorine (ClCl) -> COOC(=O)Cc1ccc(C(F)(F)F)c(Cl)c1 + hydrogen chloride (Cl)	chlorination of the aromatic ring	-25.9
COOC(=O)Cc1ccc(C(F)(F)F)cc1 + chlorine (ClCl) -> COOC(=O)C(Cl)c1ccc(C(F)(F)F)cc1 + hydrogen chloride (Cl)	chlorination of a saturated carbon	-24.0
C#CCC(CCN)C1CC1 + hydrogen ([H][H]) -> C#CCC(CCC)CCN	opening of the three-membered ring with hydrogen	-34.4
C#CCC(CCN)C1CC1 + methane (C) -> C#CCC(CC)C1CC1 + methylamine (CN)	exchange of groups with methane	5.1
C#CCC(CCN)C1CC1 + methane (C) -> C#CCCC1CC1 + CCCN	exchange of groups with methane	5.2
C#CCC(CCN)C1CC1 + hydrogen ([H][H]) -> C#CCC(CCN)C(C)C	opening of the three-membered ring with hydrogen	-35.4
C#CCC(CCN)C1CC1 + hydrogen ([H][H]) -> C=CCC(CCN)C1CC1	hydrogenation of the C#C bond to C=C	-39.2
C#CCC(CCN)C1CC1 + chlorine (ClCl) -> C#CCC(CCN)C1(Cl)CC1 + hydrogen chloride (Cl)	chlorination of a saturated carbon	-28.7
C#CCC(CCN)C1CC1 + chlorine (ClCl) -> C#CCC(CC(N)Cl)C1CC1 + hydrogen chloride (Cl)	chlorination of a saturated carbon	-35.2
Nc1ccc(NC(=O)NC23CCCNCSC2CCSC3)cc1Br + hydrogen chloride (Cl) -> Nc1ccc(NC(=O)NC23CCCNCSC2CCSC3)cc1Cl + hydrogen bromide (Br)	exchange of bromine for chlorine	2.7
Nc1ccc(NC(=O)NC23CCCNCSC2CCSC3)cc1Br + chlorine (ClCl) -> Nc1ccc(NC(=O)NC23CCCNC(Cl)SC2CCSC3)cc1Br + hydrogen chloride (Cl)	chlorination of a saturated carbon	-29.0
Nc1ccc(NC(=O)NC23CCCNCSC2CCSC3)cc1Br + chlorine (ClCl) -> Nc1cc(Cl)c(NC(=O)NC23CCCNCSC2CCSC3)cc1Br + hydrogen chloride (Cl)	chlorination of the aromatic ring	-26.0
Nc1ccc(NC(=O)NC23CCCNCSC2CCSC3)cc1Br + hydrogen peroxide (OO) -> Nc1ccc(NC(=O)NC23CCCNCS(=O)C2CCSC3)cc1Br + water (O)	oxidation of the sulfur atom with hydrogen peroxide	-50.8
Nc1ccc(NC(=O)NC23CCCNCSC2CCSC3)cc1Br + nitric acid (O[N+](=O)[O-]) -> Nc1c(Br)cc(NC(=O)NC23CCCNCSC2CCSC3)cc1[N+](=O)[O-] + water (O)	nitration of the aromatic ring with nitric acid	-32.1
Nc1ccc(NC(=O)NC23CCCNCSC2CCSC3)cc1Br + chlorine (ClCl) -> Nc1ccc(NC(=O)NC23CCCNCSC2(Cl)CCSC3)cc1Br + hydrogen chloride (Cl)	chlorination of a saturated carbon	-26.1
Nc1ccc(NC(=O)NC23CCCNCSC2CCSC3)cc1Br + hydrogen peroxide (OO) -> Nc1ccc(NC(=O)NC23CCCNCSC2CCS(=O)C3)cc1Br + water (O)	oxidation of the sulfur atom with hydrogen peroxide	-51.8
Nc1ccc(NC(=O)NC23CCCNCSC2CCSC3)cc1Br + chlorine (ClCl) -> Nc1c(Cl)cc(NC(=O)NC23CCCNCSC2CCSC3)cc1Br + hydrogen chloride (Cl)	chlorination of the aromatic ring	-26.7
[SiH3]c1cc[nH]n1 + chlorine (ClCl) -> [SiH3]c1cc(Cl)[nH]n1 + hydrogen chloride (Cl)	chlorination of the aromatic ring	-25.9
[SiH3]c1cc[nH]n1 + nitric acid (O[N+](=O)[O-]) -> O=[N+]([O-])c1c[nH]nc1[SiH3] + water (O)	nitration of the aromatic ring with nitric acid	-29.3
[SiH3]c1cc[nH]n1 + chlorine (ClCl) -> [SiH3]c1n[nH]cc1Cl + hydrogen chloride (Cl)	chlorination of the aromatic ring	-26.3
[SiH3]c1cc[nH]n1 + nitric acid (O[N+](=O)[O-]) -> O=[N+]([O-])c1cc([SiH3])n[nH]1 + water (O)	nitration of the aromatic ring with nitric acid	-25.9
CN(C)C(CC(N)=O)C(=O)NCC(F)(F)F + chlorine (ClCl) -> CN(C)C(C(=O)NCC(F)(F)F)C(Cl)C(N)=O + hydrogen chloride (Cl)	chlorination of a saturated carbon	-23.5
CN(C)C(CC(N)=O)C(=O)NCC(F)(F)F + methane (C) -> CC(CC(N)=O)N(C)C + O=CNCC(F)(F)F	exchange of groups with methane	12.1
CN(C)C(CC(N)=O)C(=O)NCC(F)(F)F + methane (C) -> CCNC(=O)C(CC(N)=O)N(C)C + fluoroform (FC(F)F)	exchange of groups with methane	7.2
CN(C)C(CC(N)=O)C(=O)NCC(F)(F)F + water (O) -> CN(C)C(CC(N)=O)C(=O)O + NCC(F)(F)F	hydrolysis of the C(=O)-N bond	6.8
CN(C)C(CC(N)=O)C(=O)NCC(F)(F)F + water (O) -> CN(C)C(CC(=O)O)C(=O)NCC(F)(F)F + ammonia (N)	hydrolysis of the C(=O)-N bond	3.4
CN(C)C(CC(N)=O)C(=O)NCC(F)(F)F + chlorine (ClCl) -> CN(C)C(CC(N)=O)C(=O)NC(Cl)C(F)(F)F + hydrogen chloride (Cl)	chlorination of a saturated carbon	-25.8
CC(CCBr)Cc1ccccc1 -> C=CC(C)Cc1ccccc1 + hydrogen bromide (Br)	loss of hydrogen bromide	17.3
CC(CCBr)Cc1ccccc1 + hydrogen chloride (Cl) -> CC(CCCl)Cc1ccccc1 + hydrogen bromide (Br)	exchange of bromine for chlorine	2.3
CC(CCBr)Cc1ccccc1 + nitric acid (O[N+](=O)[O-]) -> CC(CCBr)Cc1cccc([N+](=O)[O-])c1 + water (O)	nitration of the aromatic ring with nitric acid	-30.9
CC(CCBr)Cc1ccccc1 + ammonia (N) -> CC(CCN)Cc1ccccc1 + hydrogen bromide (Br)	exchange of bromine for amino	6.3
CC(CCBr)Cc1ccccc1 + methane (C) -> BrCCCCc1ccccc1 + ethane (CC)	exchange of groups with methane	4.3
CC(CCBr)Cc1ccccc1 + chlorine (ClCl) -> CC(CCBr)Cc1ccc(Cl)cc1 + hydrogen chloride (Cl)	chlorination of the aromatic ring	-29.5
CC(CCBr)Cc1ccccc1 + chlorine (ClCl) -> CC(CCBr)C(Cl)c1ccccc1 + hydrogen chloride (Cl)	chlorination of a saturated carbon	-29.3
CC(CCBr)Cc1ccccc1 + chlorine (ClCl) -> CC(Cc1ccccc1)CC(Cl)Br + hydrogen chloride (Cl)	chlorination of a saturated carbon	-26.9
NC(=O)C1CCC(C2CC2)C1 + methane (C) -> CC1CCC(C2CC2)C1 + formamide (NC=O)	exchange of groups with methane	9.1
NC(=O)C1CCC(C2CC2)C1 + hydrogen ([H][H]) -> CCCC1CCC(C(N)=O)C1	opening of the three-membered ring with hydrogen	-35.6
NC(=O)C1CCC(C2CC2)C1 + chlorine (ClCl) -> NC(=O)C1(Cl)CCC(C2CC2)C1 + hydrogen chloride (Cl)	chlorination of a saturated carbon	-32.3
NC(=O)C1CCC(C2CC2)C1 + hydrogen ([H][H]) -> CC(C)C1CCC(C(N)=O)C1	opening of the three-membered ring with hydrogen	-37.3
NC(=O)C1CCC(C2CC2)C1 + water (O) -> ammonia (N) + O=C(O)C1CCC(C2CC2)C1	hydrolysis of the C(=O)-N bond	0.7
NC(=O)C1CCC(C2CC2)C1 + chlorine (ClCl) -> NC(=O)C1CCC(C2CC2Cl)C1 + hydrogen chloride (Cl)	chlorination of a saturated carbon	-28.4